Reaction thermochemistry, calculated (gas phase, 298.15 K, from a machine-learned potential, ±0.7 kcal/mol):

reaction,type,ΔH (kcal/mol),Gibbs energy of reaction (kcal/mol)
CC(=O)CNC(=O)NCOC(C)=O + NO → CC(=O)OCNC(=O)NCC(C)=NO + O,oxime formation,-10.4,-8.8
CC(=O)CNC(=O)NCS + NO → CC(CNC(=O)NCS)=NO + O,oxime formation,-10.1,-8.6